**Interaction energies (computed, gas phase, molecules kept rigid in the shapes that they have in contact, zero with the same shapes far apart, from a machine-learned potential, ±0.4 kJ/mol)**

c1ccsc1 and CC(C)C, S···C

distance (Å): energy (kJ/mol)
3.96: -5.6
4.16: -9.5
4.36: -10.3
4.56: -9.7
4.76: -8.6
5.06: -6.7
5.36: -5.0
5.86: -3.1
6.36: -1.9
7.36: -0.7
8.36: -0.3
10.36: -0.1

C=CC#N and c1ccccc1, C···C

3.12: -9.8
3.32: -16.5
3.52: -18.1
3.72: -17.2
3.92: -15.3
4.22: -12.1
4.52: -9.3
5.02: -5.9
5.52: -3.9
6.52: -1.8
7.52: -0.9
9.52: -0.3

C#CC#[N+][O-] and c1ccoc1, N···C

2.85: -5.0
3.05: -12.3
3.25: -13.9
3.45: -13.1
3.65: -11.3
3.95: -8.6
4.25: -6.2
4.75: -3.6
5.25: -2.1
6.25: -1.0
7.25: -0.5
9.25: -0.2

CNC and OO, N···H

1.39: -11.4
1.59: -38.7
1.79: -44.5
1.99: -41.5
2.19: -35.6
2.49: -26.3
2.79: -18.8
3.29: -10.7
3.79: -6.4
4.79: -2.6
5.79: -1.2
7.79: -0.4

CC(=C=O)CF and OC=O, O···H

1.54: -8.1
1.74: -24.4
1.94: -27.9
2.14: -26.1
2.34: -22.5
2.64: -17.0
2.94: -12.5
3.44: -7.6
3.94: -4.8
4.94: -2.2
5.94: -1.1
7.94: -0.4

CC(=O)C(Cl)Cl and ClC(Cl)Cl, Cl···Cl

3.55: -12.5
3.75: -21.3
3.95: -23.3
4.15: -22.0
4.35: -19.4
4.65: -15.0
4.95: -11.3
5.45: -6.8
5.95: -4.2
6.95: -1.8
7.95: -0.9
9.95: -0.3